Conformers, calculated (isolated molecules, atoms numbered as in the SMILES, hydrogens last, ±0.4 kJ/mol)

C[C@@H]1[C@H](N(/C=N\O)C(F)(F)F)CCN1C(F)(F)F:

conformer: shape | energy above the lowest (kJ/mol)
1: C2-C3-N4-C5 112°; C3-N4-C5-N6 -47°; C5-N6-O7-H25 -177°; C3-N4-C8-F9 -69°; C13-N14-C15-F16 -53° | 0.0
2: C2-C3-N4-C5 -70°; C3-N4-C5-N6 -131°; C5-N6-O7-H25 -179°; C3-N4-C8-F9 -45°; C13-N14-C15-F16 -50° | 8.7
3: C2-C3-N4-C5 86°; C3-N4-C5-N6 52°; C5-N6-O7-H25 177°; C3-N4-C8-F9 -41°; C13-N14-C15-F16 -47° | 10.3
4: C2-C3-N4-C5 -139°; C3-N4-C5-N6 85°; C5-N6-O7-H25 176°; C3-N4-C8-F9 -173°; C13-N14-C15-F16 -61° | 11.2

C[C@@H]1[C@@H](N)[C@@H](OC(F)(F)F)SCCC[C@@H]1S(N)(=O)=O:

1: C2-C3-N4-H25 69°; C3-C5-O6-C7 -130°; C5-O6-C7-F8 -57°; C14-C15-S16-N17 69°; C15-S16-N17-H35 108° | 0.0
2: C2-C3-N4-H25 -61°; C3-C5-O6-C7 -129°; C5-O6-C7-F8 65°; C14-C15-S16-N17 69°; C15-S16-N17-H35 -130° | 2.0
3: C2-C3-N4-H25 49°; C3-C5-O6-C7 -135°; C5-O6-C7-F8 -57°; C14-C15-S16-N17 51°; C15-S16-N17-H35 122° | 3.2
4: C2-C3-N4-H25 179°; C3-C5-O6-C7 -133°; C5-O6-C7-F8 -177°; C14-C15-S16-N17 -66°; C15-S16-N17-H35 -81°; hydrogen bond N17-H···N4 2.12 Å | 3.8
5: C2-C3-N4-H25 -153°; C3-C5-O6-C7 -136°; C5-O6-C7-F8 178°; C14-C15-S16-N17 69°; C15-S16-N17-H35 107° | 6.8